## Isomers (calculated, isolated molecules, 298.15 K)

### C11H20BFO2S (±0.011 eV)

| isomer | ΔH relative to the lowest isomer listed (eV) |
| --- | --- |
| CC(C)OB(O)[C@]12CCCS[C@@H]1[C@@H](F)CC2 | 0.102 |
| CC(C)OB(O)[C@]12CCCS[C@H]1[C@H](F)CC2 | 0.097 |
| CC(C)OB(O)[C@]12CCCS[C@@H]1[C@H](F)CC2 | 0.012 |
| CC(C)OB(O)[C@]12CCCS[C@H]1[C@@H](F)CC2 | 0.000 |

### C11H14O2S (±0.01 eV)

| isomer | ΔH relative to the lowest isomer listed (eV) |
| --- | --- |
| C=C[C@H](c1ccc(OC)cc1)[S@](C)=O | 0.014 |
| C=C[C@H](c1ccc(OC)cc1)[S@@](C)=O | 0.000 |

### C13H12FNO (±0.011 eV)

| isomer | ΔH relative to the lowest isomer listed (eV) |
| --- | --- |
| C=CO[C@H](/C=C\CC#N)c1ccc(F)cc1 | 0.099 |
| C=CO[C@H](/C=C/CC#N)c1ccc(F)cc1 | 0.000 |

### C6H11O2P (±0.008 eV)

| isomer | ΔH relative to the lowest isomer listed (eV) |
| --- | --- |
| C/C(=C/C(=O)O)P(C)C | 0.054 |
| C/C(=C\C(=O)O)P(C)C | 0.000 |

### C12H9F3O3 (±0.012 eV)

| isomer | ΔH relative to the lowest isomer listed (eV) |
| --- | --- |
| O=C[C@H]1COC(=O)[C@H]1c1ccc(C(F)(F)F)cc1 | 0.055 |
| O=C[C@H]1COC(=O)[C@@H]1c1ccc(C(F)(F)F)cc1 | 0.000 |

### C11H21NO (±0.02 eV)

| isomer | ΔH relative to the lowest isomer listed (eV) |
| --- | --- |
| CO/C(CC(C)(C)C)=N/CC1CC1 | 1.898 |
| CO/C(CC1CCC1)=N/CC(C)C | 1.848 |
| CN(C)CC(=O)/C=C/CC(C)(C)C | 1.535 |
| CC(C)(C)CC(=N)OCC1CCC1 | 1.425 |
| C=C(C)C/C(=N\CC(C)(C)C)OC | 1.415 |
| CN(CC(C)(C)C)C(=O)CC1CC1 | 1.178 |
| CN(CC1CC1)C(=O)CC(C)(C)C | 1.173 |
| C=C(C)CN(C)C(=O)CC(C)(C)C | 0.740 |
| CC(=O)C1CCN(C(C)(C)C)CC1 | 0.738 |
| CC(C)(C)CC(=O)NCC1CCC1 | 0.731 |
| CC(=O)[C@H]1CCC[C@@H](C(C)(C)C)N1 | 0.422 |
| CC(=O)N1CCC(C(C)(C)C)CC1 | 0.000 |